**Computed electron affinities of radicals (isolated molecules, 298.15 K, ±0.5 kcal/mol)**

radical	anion	electron affinity (kcal/mol)
[CH2]C(=O)OCC#N	[CH2-]C(=O)OCC#N	53.3
CC(=O)O[CH]C#N	CC(=O)O[CH-]C#N	40.2
N[C](CC(F)F)C(=O)O	N[C-](CC(F)F)C(=O)O	32.7
[NH]C(=O)C1=CCC1	[NH-]C(=O)C1=CCC1	67.2
CC1CC(C=N[O])N1	CC1CC(C=N[O-])N1	37.4
Cc1nc(C[NH])c[nH]1	Cc1nc(C[NH-])c[nH]1	12.8
CC1=NC(CN)=C[N]1	Cc1nc(CN)c[n-]1	57.3
CN(C)CC([O])CCO	CN(C)CC([O-])CCO	59.7
CN(C)CC(O)CC[O]	CN(C)CC(O)CC[O-]	57.9